## Bond dissociation enthalpy by substituent (calculated, gas phase, 298.15 K, ±2 kJ/mol)

| substituent | molecule | product | bond dissociation enthalpy (kJ/mol) |
| --- | --- | --- | --- |
| formyl | CC(C=O)CC(N)=O | C[C](C=O)CC(N)=O + [H] | 355.4 |
| acetyl | CC(=O)C(C)CC(N)=O | C[C](CC(N)=O)C(C)=O + [H] | 364.9 |
| carboxy | CC(CC(N)=O)C(=O)O | C[C](CC(N)=O)C(=O)O + [H] | 371.6 |
| nitro | CC(CC(N)=O)[N+](=O)[O-] | C[C](CC(N)=O)[N+](=O)[O-] + [H] | 384.7 |
| methoxy | COC(C)CC(N)=O | CO[C](C)CC(N)=O + [H] | 396.0 |
| isopropyl | CC(C)C(C)CC(N)=O | C[C](CC(N)=O)C(C)C + [H] | 403.1 |
| benzyl | CC(CC(N)=O)Cc1ccccc1 | C[C](CC(N)=O)Cc1ccccc1 + [H] | 403.5 |
| hydroxymethyl | CC(CO)CC(N)=O | C[C](CO)CC(N)=O + [H] | 403.9 |